**Computed enthalpies of homolysis (isolated molecules, 298.15 K, ±0.5 kcal/mol)**

Nc1nnc(S(=O)(=O)C2CCCOC2)c(OC(F)(F)F)n1:

bond,radicals formed,enthalpy of homolysis (kcal/mol)
C-N,[NH2] + O=S(=O)(c1nn[c]nc1OC(F)(F)F)C1CCCOC1,115.8
C-S,Nc1nn[c]c(OC(F)(F)F)n1 + O=[S](=O)C1CCCOC1,73.7
C-S,Nc1nnc([S](=O)=O)c(OC(F)(F)F)n1 + [CH]1CCCOC1,74.7
C-O,Nc1n[c]c(S(=O)(=O)C2CCCOC2)nn1 + [O]C(F)(F)F,106.4
C-O,Nc1nnc(S(=O)(=O)C2CCCOC2)c([O])n1 + F[C](F)F,84.9
C-F,Nc1nnc(S(=O)(=O)C2CCCOC2)c(O[C](F)F)n1 + [F],126.6
N-H,[NH]c1nnc(S(=O)(=O)C2CCCOC2)c(OC(F)(F)F)n1 + [H],107.6
C-H,Nc1nnc(S(=O)(=O)[C]2CCCOC2)c(OC(F)(F)F)n1 + [H],97.2
C-H,Nc1nnc(S(=O)(=O)C2[CH]CCOC2)c(OC(F)(F)F)n1 + [H],100.3
C-H,Nc1nnc(S(=O)(=O)C2C[CH]COC2)c(OC(F)(F)F)n1 + [H],99.9
C-H,Nc1nnc(S(=O)(=O)C2CC[CH]OC2)c(OC(F)(F)F)n1 + [H],97.1
C-H,Nc1nnc(S(=O)(=O)C2[CH]OCCC2)c(OC(F)(F)F)n1 + [H],95.2

COC(=O)CS(C)(=O)=O:

bond,radicals formed,enthalpy of homolysis (kcal/mol)
C-O,[CH3] + CS(=O)(=O)CC([O])=O,90.8
C-O,C[O] + CS(=O)(=O)C[C]=O,102.2
C-C,CO[C]=O + [CH2]S(C)(=O)=O,94.1
C-S,[CH2]C(=O)OC + C[S](=O)=O,65.8
C-S,COC(=O)C[S](=O)=O + [CH3],74.1
C-H,[CH2]OC(=O)CS(C)(=O)=O + [H],100.3
C-H,COC(=O)[CH]S(C)(=O)=O + [H],100.0
C-H,[CH2]S(=O)(=O)CC(=O)OC + [H],104.6

ClC=Cc1ccc(Cl)cc1:

bond,radicals formed,enthalpy of homolysis (kcal/mol)
C-Cl,[Cl] + [CH]=Cc1ccc(Cl)cc1,94.3
C-C,[CH]=CCl + Clc1cc[c]cc1,117.3
C-Cl,ClC=Cc1cc[c]cc1 + [Cl],97.1
C-H,Cl[C]=Cc1ccc(Cl)cc1 + [H],108.3
C-H,ClC=[C]c1ccc(Cl)cc1 + [H],103.7
C-H,ClC=Cc1[c]cc(Cl)cc1 + [H],112.0
C-H,ClC=Cc1c[c]c(Cl)cc1 + [H],114.5

C=C(C=CS(C)(=O)=O)[Si](C)(C)C:

bond,radicals formed,enthalpy of homolysis (kcal/mol)
C-C,C=[C][Si](C)(C)C + [CH]=CS(C)(=O)=O,107.5
C-S,[CH]=CC(=C)[Si](C)(C)C + C[S](=O)=O,81.2
C-S,C=C(C=C[S](=O)=O)[Si](C)(C)C + [CH3],71.7
C-Si,C=[C]C=CS(C)(=O)=O + C[Si](C)C,92.9
C-Si,C=C(C=CS(C)(=O)=O)[Si](C)C + [CH3],91.8
C-H,[CH]=C(C=CS(C)(=O)=O)[Si](C)(C)C + [H],108.8
C-H,C=C([C]=CS(C)(=O)=O)[Si](C)(C)C + [H],97.3
C-H,C=C(C=[C]S(C)(=O)=O)[Si](C)(C)C + [H],110.5
C-H,[CH2]S(=O)(=O)C=CC(=C)[Si](C)(C)C + [H],103.9
C-H,[CH2][Si](C)(C)C(=C)C=CS(C)(=O)=O + [H],100.8